A distorted molecule: calculated positions (Å) and forces (kJ/mol/Å, ±0.9); atoms in the order of the SMILES, hydrogens last

**O=C(O)C/N=C/C=C\[SiH3]**

Energy above the relaxed shape: 30.0 kJ/mol

atom  x (Å)   y (Å)   z (Å)   Fx (kJ/mol/Å)  Fy (kJ/mol/Å)  Fz (kJ/mol/Å)
O1    -2.175  3.862   0.091   -284.3         256.1          -162.1
C2    -1.451  3.110   0.584   321.7          -241.8         -64.3
O3    -1.220  3.036   1.869   87.2           -106.2         125.5
C4    -0.528  2.181   -0.308  -38.2          -6.5           210.0
N5    0.119   1.168   0.575   -97.4          -12.2          -139.6
C6    0.187   -0.014  0.066   48.1           55.7           -11.1
C7    0.822   -1.062  0.846   -46.5          -23.2          -19.8
C8    1.005   -2.319  0.426   -25.2          -10.2          -95.7
Si9   0.610   -3.077  -1.249  101.2          -2.3           21.7
H10   -0.548  2.308   1.959   -53.8          59.4           19.4
H11   -1.137  1.806   -1.117  -4.7           -34.5          -18.5
H12   0.265   2.790   -0.692  31.3           55.6           -29.1
H13   -0.131  -0.224  -0.982  7.5            9.6            78.5
H14   1.081   -0.792  1.851   17.8           23.7           33.3
H15   1.449   -3.002  1.114   31.4           -36.7          51.1
H16   0.043   -2.102  -2.168  -11.1          19.7           -25.0
H17   -0.303  -4.182  -1.070  -43.9          -37.5          9.9
H18   1.876   -3.666  -1.817  -41.2          31.3           15.9

Bond to hydrogen, length, relaxed length, force on H away from its neighbour:
O3–H10 0.995 0.972 -78.1
C4–H11 1.080 1.091 28.5
C4–H12 1.071 1.093 65.2
C6–H13 1.115 1.092 -77.7
C7–H14 1.072 1.084 41.5
C8–H15 1.066 1.086 69.6
Si9–H16 1.455 1.474 33.3
Si9–H17 1.445 1.474 57.7
Si9–H18 1.507 1.474 -52.8